Computed reaction thermochemistry (gas phase, 298.15 K, machine-learned potential, ±3 kJ/mol)

reaction: type; heat of reaction (kJ/mol)
CC1CCCC2CC2C1 + ClCl (chlorine) → CC1CCCC2C(Cl)C2C1 + Cl (hydrogen chloride): chlorination of a saturated carbon; -118
CC1CCCC2CC2C1 + ClCl (chlorine) → ClCC1CCCC2CC2C1 + Cl (hydrogen chloride): chlorination of a saturated carbon; -120
CC1CCCC2CC2C1 + [H][H] (hydrogen) → CC1CCCC(C)CC1: opening of the three-membered ring with hydrogen; -138
CC1CCCC2CC2C1 + [H][H] (hydrogen) → CC1CCCCCCC1: opening of the three-membered ring with hydrogen; -113